Bond strengths of O=P(O)(O)OC=CC(F)F (calculated, isolated molecules, 298.15 K, machine-learned potential, ±0.02 eV):

{"bond": "O-P", "radicals_formed": "O=[P](O)O + [O]C=CC(F)F", "bond_dissociation_enthalpy_ev": 3.903}
{"bond": "C-H", "radicals_formed": "O=P(O)(O)OC=C[C](F)F + [H]", "bond_dissociation_enthalpy_ev": 4.012}
{"bond": "C-O", "radicals_formed": "[O]P(=O)(O)O + [CH]=CC(F)F", "bond_dissociation_enthalpy_ev": 4.538}
{"bond": "C-F", "radicals_formed": "O=P(O)(O)OC=C[CH]F + [F]", "bond_dissociation_enthalpy_ev": 4.573}
{"bond": "C-C", "radicals_formed": "[CH]=COP(=O)(O)O + F[CH]F", "bond_dissociation_enthalpy_ev": 4.664}
{"bond": "C-H", "radicals_formed": "O=P(O)(O)O[C]=CC(F)F + [H]", "bond_dissociation_enthalpy_ev": 4.863}
{"bond": "O-H", "radicals_formed": "[O]P(=O)(O)OC=CC(F)F + [H]", "bond_dissociation_enthalpy_ev": 5.019}
{"bond": "C-H", "radicals_formed": "O=P(O)(O)OC=[C]C(F)F + [H]", "bond_dissociation_enthalpy_ev": 5.026}
{"bond": "O-P", "radicals_formed": "O=[P](O)OC=CC(F)F + [OH]", "bond_dissociation_enthalpy_ev": 5.355}